Geometry (computed, isolated molecules, Å, at the energy minimum)

CSCC(=O)OC(=O)CC(=O)O, C6H8O5S

Rotational constants (GHz): 1.113, 0.615, 0.536

20
CSCC(=O)OC(=O)CC(=O)O C6H8O5S
C 0.924 0.007 -1.696
H -3.182 -0.397 -0.457
C 1.462 1.483 0.264
H -3.429 0.888 0.740
S -2.050 -0.782 1.634
H -1.907 0.826 -0.165
H 2.038 2.371 1.797
O 2.450 1.871 1.080
O 0.783 0.133 -2.873
H -1.613 -2.385 -0.111
C 0.223 -1.329 0.219
C 1.999 0.712 -0.911
H 2.745 0.003 -0.561
C -2.692 0.228 0.287
O 0.305 1.761 0.440
C -1.040 -1.967 0.713
O 0.021 -0.813 -1.038
H 2.473 1.411 -1.598
H -0.772 -2.745 1.422
O 1.261 -1.276 0.813

CSCC(=O)OC(=O)CC(C)(C)C, C9H16O3S

Rotational constants (GHz): 1.162, 0.420, 0.384

29
CSCC(=O)OC(=O)CC(C)(C)C C9H16O3S
H -0.809 -2.401 1.518
H -1.332 -0.776 1.974
C 1.698 -1.732 0.609
H -2.788 2.309 -2.373
H -0.554 -0.228 -4.345
H 1.585 -2.803 0.777
C -0.798 0.636 -3.732
H -0.956 -1.147 0.287
H 2.746 -1.471 0.766
H 0.530 -0.785 3.718
C 0.999 0.561 1.402
S -1.939 0.046 -2.467
O 1.291 0.998 -0.951
H -3.033 1.379 -0.866
H 0.111 1.028 -3.282
C -2.336 1.618 -1.667
H 2.207 -1.029 3.216
C 0.623 1.062 0.040
H 1.452 -1.520 -0.430
H 0.408 1.088 2.150
C 1.173 -1.306 3.007
O -0.509 3.170 -1.553
O -0.660 1.566 0.039
C -0.663 -1.339 1.320
C 0.795 -0.961 1.569
H 1.070 -2.378 3.179
H 2.053 0.794 1.550
C -1.089 2.229 -1.107
H -1.275 1.393 -4.351